Effects of one substituent, computed (isolated molecules, 298.15 K, ±0.6 kcal/mol)

Bond dissociation enthalpy

substituent	molecule	product	bond dissociation enthalpy (kcal/mol)
dimethylamino	CCNC(=O)c1cccc(N(C)C)c1	[CH2]C + CN(C)c1cccc(C([NH])=O)c1	94.1
vinyl	C=Cc1cccc(C(=O)NCC)c1	C=Cc1cccc(C([NH])=O)c1 + [CH2]C	94.2
phenyl	CCNC(=O)c1cccc(-c2ccccc2)c1	[CH2]C + [NH]C(=O)c1cccc(-c2ccccc2)c1	94.3
methylthio	CCNC(=O)c1cccc(SC)c1	[CH2]C + CSc1cccc(C([NH])=O)c1	94.4
bromo	CCNC(=O)c1cccc(Br)c1	[CH2]C + [NH]C(=O)c1cccc(Br)c1	94.7
carbamoyl	CCNC(=O)c1cccc(C(N)=O)c1	[CH2]C + [NH]C(=O)c1cccc(C(N)=O)c1	94.8
acetoxy	CCNC(=O)c1cccc(OC(C)=O)c1	[CH2]C + CC(=O)Oc1cccc(C([NH])=O)c1	95.0
nitro	CCNC(=O)c1cccc([N+](=O)[O-])c1	[CH2]C + [NH]C(=O)c1cccc([N+](=O)[O-])c1	95.4

Hydrolysis of the C(=O)-O bond with O

substituent	molecule	product	reaction enthalpy (kcal/mol)
methylsulfonyl	CS(=O)(=O)COC(=O)C(O)O	CS(=O)(=O)CO + O=C(O)C(O)O	0.4
formyl	O=CCOC(=O)C(O)O	O=C(O)C(O)O + O=CCO	1.3
trifluoromethyl	O=C(OCC(F)(F)F)C(O)O	O=C(O)C(O)O + OCC(F)(F)F	2.1
hydroxy	O=C(OCO)C(O)O	O=C(O)C(O)O + OCO	3.4
dimethylamino	CN(C)COC(=O)C(O)O	CN(C)CO + O=C(O)C(O)O	5.4
methyl	CCOC(=O)C(O)O	CCO + O=C(O)C(O)O	5.7
H	COC(=O)C(O)O	CO + O=C(O)C(O)O	6.2
isopropyl	CC(C)COC(=O)C(O)O	CC(C)CO + O=C(O)C(O)O	6.6

Proton affinity

substituent	molecule	product	proton affinity (kcal/mol)
cyano	N#Cc1cccc(C(=O)OCC=O)c1	N#Cc1cccc(C(=[OH+])OCC=O)c1	195.3
trifluoromethyl	O=CCOC(=O)c1cccc(C(F)(F)F)c1	O=CCOC(=[OH+])c1cccc(C(F)(F)F)c1	198.0
vinyl	C=Cc1cccc(C(=O)OCC=O)c1	C=Cc1cccc(C(=[OH+])OCC=O)c1	202.4
methoxycarbonyl	COC(=O)c1cccc(C(=O)OCC=O)c1	COC(=O)c1cccc(C(=[OH+])OCC=O)c1	202.7
ethyl	CCc1cccc(C(=O)OCC=O)c1	CCc1cccc(C(=[OH+])OCC=O)c1	203.8
isopropyl	CC(C)c1cccc(C(=O)OCC=O)c1	CC(C)c1cccc(C(=[OH+])OCC=O)c1	205.4
hydroxymethyl	O=CCOC(=O)c1cccc(CO)c1	O=CCOC(=[OH+])c1cccc(CO)c1	205.9
acetamido	CC(=O)Nc1cccc(C(=O)OCC=O)c1	CC(=O)Nc1cccc(C(=[OH+])OCC=O)c1	206.6